## Computed vibrations (gas phase, harmonic)

### C(=C(\Sc1cccc2n[nH]nc12)C1CCCCC1)/[C@@H]1CCSC1, C18H23N3S2

Vibrational wavenumbers, cm⁻¹: 10, 22, 24, 29, 38, 66, 85, 95, 122, 146, 161, 186, 197, 213, 227, 233, 281, 316, 338, 359, 392, 417, 439, 449, 471, 486, 491, 541, 548, 582, 588, 591, 608, 633, 656, 701, 715, 719, 758, 765, 798, 816, 820, 844, 860, 862, 875, 901, 903, 908, 920, 922, 941, 979, 984, 987, 995, 1004, 1036, 1048, 1053, 1070, 1072, 1091, 1098, 1104, 1121, 1137, 1159, 1167, 1186, 1202, 1210, 1220, 1230, 1239, 1249, 1268, 1290, 1296, 1301, 1304, 1324, 1326, 1336, 1339, 1342, 1363, 1369, 1377, 1387, 1389, 1390, 1404, 1419, 1444, 1483, 1485, 1489, 1492, 1493, 1494, 1496, 1505, 1509, 1537, 1592, 1652, 1680, 3013, 3015, 3018, 3022, 3025, 3032, 3034, 3052, 3060, 3064, 3071, 3073, 3075, 3078, 3083, 3092, 3117, 3125, 3127, 3189, 3202, 3220, 3657
Zero-point energy: 242.6 kcal/mol
Entropy at 298.15 K (vibrations below 60 cm^-1 counted as 60): 633.1 J/(mol K)
Rotational constants (GHz): 0.229, 0.177, 0.126

### CC(C)(C)/C=N/CC#N, C7H12N2

Vibrational wavenumbers, cm⁻¹: 31, 78, 105, 189, 217, 252, 273, 277, 317, 341, 343, 358, 440, 463, 516, 623, 792, 919, 933, 954, 961, 967, 990, 1026, 1045, 1058, 1082, 1246, 1249, 1260, 1326, 1360, 1399, 1401, 1407, 1434, 1483, 1484, 1489, 1492, 1506, 1513, 1526, 1724, 2303, 2980, 3006, 3028, 3030, 3042, 3094, 3104, 3108, 3114, 3116, 3121, 3132
Zero-point energy: 113.0 kcal/mol
Entropy at 298.15 K (vibrations below 60 cm^-1 counted as 60): 417.3 J/(mol K)
Rotational constants (GHz): 3.456, 0.740, 0.716

### CC(C)(C)/C=N\CC#N, C7H12N2

Vibrational wavenumbers, cm⁻¹: 41, 77, 151, 191, 232, 240, 268, 288, 302, 354, 378, 385, 403, 466, 607, 630, 782, 883, 922, 953, 955, 965, 966, 1007, 1029, 1060, 1067, 1236, 1251, 1266, 1287, 1356, 1404, 1409, 1423, 1444, 1487, 1490, 1492, 1498, 1513, 1522, 1524, 1710, 2300, 3031, 3035, 3042, 3070, 3082, 3108, 3110, 3112, 3113, 3119, 3122, 3140
Zero-point energy: 113.4 kcal/mol
Entropy at 298.15 K (vibrations below 60 cm^-1 counted as 60): 411.5 J/(mol K)
Rotational constants (GHz): 2.892, 0.995, 0.923

### C#C/C=C/CO[C@@H](C=C)COC, C10H14O2

Vibrational wavenumbers, cm⁻¹: 17, 45, 79, 86, 99, 113, 125, 165, 194, 235, 239, 302, 338, 358, 393, 412, 461, 518, 575, 606, 624, 652, 666, 822, 885, 951, 955, 975, 991, 1000, 1019, 1028, 1047, 1100, 1121, 1130, 1163, 1188, 1190, 1229, 1267, 1278, 1300, 1310, 1328, 1338, 1389, 1416, 1424, 1447, 1479, 1500, 1504, 1507, 1521, 1682, 1695, 2161, 2978, 2998, 3006, 3032, 3052, 3055, 3104, 3141, 3153, 3157, 3166, 3173, 3257, 3465
Zero-point energy: 136.3 kcal/mol
Entropy at 298.15 K (vibrations below 60 cm^-1 counted as 60): 495.4 J/(mol K)
Rotational constants (GHz): 1.100, 0.498, 0.396